## Calculated reaction enthalpies from bond strengths (gas phase, 298.15 K, bond dissociation enthalpies in kcal/mol, machine-learned potential, ±0.5 kcal/mol)

CC(=O)OCC=NCC(=O)O + N -> CC(=O)OCC=NCC(N)=O + O: ΔH -5.4 kcal/mol
  broken: C-O in CC(=O)OCC=NCC(=O)O 110.2, N-H in N 107.2
  formed: C-N in CC(=O)OCC=NCC(N)=O 104.2, O-H in O 118.6

CC(=O)OCC=NCC(C)(C)C + N -> CC(C)(C)CN + CC(=O)OCC=N: ΔH 7.8 kcal/mol
  broken: C-N in CC(=O)OCC=NCC(C)(C)C 77.4, N-H in N 107.2
  formed: C-N in CC(C)(C)CN 86.1, N-H in CC(=O)OCC=N 90.7

CC(=O)OCC=NCC1CC1 + N -> NC1CC1 + CN=CCOC(C)=O: ΔH 9.8 kcal/mol
  broken: C-C in CC(=O)OCC=NCC1CC1 87.0, N-H in N 107.2
  formed: C-N in NC1CC1 95.6, C-H in CN=CCOC(C)=O 88.8

CC(=O)OCC=NCCN + ClCl -> NCCN=CCCl + CC(=O)OCl: ΔH 14.7 kcal/mol
  broken: C-O in CC(=O)OCC=NCCN 76.1, Cl-Cl in ClCl 57.8
  formed: C-Cl in NCCN=CCCl 72.2, O-Cl in CC(=O)OCl 47.0

CC(=O)OCC=NCCl + O -> OC=NCCl + COC(C)=O: ΔH 3.0 kcal/mol
  broken: C-C in CC(=O)OCC=NCCl 92.7, O-H in O 118.6
  formed: C-O in OC=NCCl 108.9, C-H in COC(C)=O 99.4